Conformers, calculated (gas phase, atoms numbered as in the SMILES, hydrogens last, from a machine-learned potential, ±0.4 kJ/mol)

**FC(F)(F)CBCCl**

conformer: shape | energy above the lowest (kJ/mol)
1: F1-C2-C5-B6 180°; C2-C5-B6-C7 180°; C5-B6-C7-Cl8 0° | 0.00
2: F1-C2-C5-B6 178°; C2-C5-B6-C7 9°; C5-B6-C7-Cl8 94° | 0.16
3: F1-C2-C5-B6 60°; C2-C5-B6-C7 -158°; C5-B6-C7-Cl8 94° | 1.73
4: F1-C2-C5-B6 -60°; C2-C5-B6-C7 0°; C5-B6-C7-Cl8 180° | 6.34

**CC(=O)Oc1cscc1S**

1: C1-C2-O4-C5 176°; C2-O4-C5-C6 117°; C8-C9-S10-H16 -116° | 0.00
2: C1-C2-O4-C5 177°; C2-O4-C5-C6 118°; C8-C9-S10-H16 -116° | 0.20
3: C1-C2-O4-C5 180°; C2-O4-C5-C6 -1°; C8-C9-S10-H16 -151° | 3.18
4: C1-C2-O4-C5 -179°; C2-O4-C5-C6 2°; C8-C9-S10-H16 1° | 5.14
5: C1-C2-O4-C5 -5°; C2-O4-C5-C6 100°; C8-C9-S10-H16 150° | 16.11

**O=C(O)Cc1cccc(CCO)c1**

1: O1-C2-O3-H14 -1°; O1-C2-C4-C5 -11°; C2-C4-C5-C6 -112°; C8-C9-C10-C11 95°; C9-C10-C11-O12 65° | 0.00
2: O1-C2-O3-H14 0°; O1-C2-C4-C5 -113°; C2-C4-C5-C6 90°; C8-C9-C10-C11 -91°; C9-C10-C11-O12 -64° | 3.05
3: O1-C2-O3-H14 -1°; O1-C2-C4-C5 93°; C2-C4-C5-C6 99°; C8-C9-C10-C11 -94°; C9-C10-C11-O12 62° | 3.76
4: O1-C2-O3-H14 -1°; O1-C2-C4-C5 93°; C2-C4-C5-C6 -70°; C8-C9-C10-C11 -94°; C9-C10-C11-O12 62° | 4.28
5: O1-C2-O3-H14 0°; O1-C2-C4-C5 10°; C2-C4-C5-C6 110°; C8-C9-C10-C11 93°; C9-C10-C11-O12 -62° | 5.41

**O=C(Oc1nc[nH]n1)[C@@H]1CCc2nccnc2C1**

1: O1-C2-O3-C4 0°; C2-O3-C4-N5 87°; O1-C2-C9-C10 101° | 0.00
2: O1-C2-O3-C4 1°; C2-O3-C4-N5 85°; O1-C2-C9-C10 92° | 0.17
3: O1-C2-O3-C4 4°; C2-O3-C4-N5 86°; O1-C2-C9-C10 17° | 0.58
4: O1-C2-O3-C4 0°; C2-O3-C4-N5 -89°; O1-C2-C9-C10 8° | 0.74

**COc1c(CO[C@@H]2CC[C@@H]3N[C@@H]32)cccc1C(=O)C1CCCC1**

1: C1-O2-C3-C4 -98°; C3-C4-C5-O6 79°; C4-C5-O6-C7 -174°; C5-O6-C7-C8 -172°; C15-C16-C17-O18 32° | 0.00
2: C1-O2-C3-C4 95°; C3-C4-C5-O6 105°; C4-C5-O6-C7 -68°; C5-O6-C7-C8 -70°; C15-C16-C17-O18 -32° | 2.93
3: C1-O2-C3-C4 89°; C3-C4-C5-O6 119°; C4-C5-O6-C7 -65°; C5-O6-C7-C8 -65°; C15-C16-C17-O18 -40° | 4.26
4: C1-O2-C3-C4 103°; C3-C4-C5-O6 122°; C4-C5-O6-C7 -78°; C5-O6-C7-C8 -167°; C15-C16-C17-O18 -45° | 5.45
5: C1-O2-C3-C4 -97°; C3-C4-C5-O6 -172°; C4-C5-O6-C7 -169°; C5-O6-C7-C8 77°; C15-C16-C17-O18 31° | 8.63

**CO[C@@](O)(C#N)CS(C)(=O)=O**

1: C1-O2-C3-O4 -57°; O2-C3-O4-H15 -75°; O2-C3-C7-S8 65°; C3-C7-S8-C9 -79°; hydrogen bond O4-H···O11 1.86 Å | 0.00
2: C1-O2-C3-O4 -56°; O2-C3-O4-H15 -165°; O2-C3-C7-S8 178°; C3-C7-S8-C9 87°; hydrogen bond O4-H···O10 1.88 Å | 7.05
3: C1-O2-C3-O4 -56°; O2-C3-O4-H15 -69°; O2-C3-C7-S8 61°; C3-C7-S8-C9 154°; hydrogen bond O4-H···O10 1.88 Å | 13.57
4: C1-O2-C3-O4 -58°; O2-C3-O4-H15 -168°; O2-C3-C7-S8 -178°; C3-C7-S8-C9 -153°; hydrogen bond O4-H···O11 1.90 Å | 20.42
5: C1-O2-C3-O4 -164°; O2-C3-O4-H15 -78°; O2-C3-C7-S8 62°; C3-C7-S8-C9 -75°; hydrogen bond O4-H···O11 1.86 Å | 21.31